**Reaction thermochemistry (computed, gas phase, 298.15 K, machine-learned potential, ±2 kJ/mol)**

| reaction | type | ΔH (kJ/mol) | ΔG (kJ/mol) |
| --- | --- | --- | --- |
| CCC#N + CP(C)C=N → CP(C)C(=N)CC#N + C (methane) | reverse of the exchange of groups with methane | -21 | -10 |
| CP(CCl)C(=N)CC#N + Cl (hydrogen chloride) → CP(C)C(=N)CC#N + ClCl (chlorine) | reverse of the chlorination of a saturated carbon | 114 | 111 |